## Geometry, computed (isolated molecules, Å, at the energy minimum)

19
C8H6FNO3
C -0.378 1.364 0.024
H 2.159 0.772 -2.836
H -1.071 1.540 0.835
C 1.455 0.918 -2.031
C 0.196 -0.848 1.043
C 0.372 0.190 0.001
C 1.291 -0.023 -1.023
H 1.883 -0.929 -1.035
H 1.017 -1.537 1.205
O -0.464 -0.460 2.260
C -1.133 -1.335 1.421
H -0.782 3.238 -0.973
O -2.200 -3.363 1.495
C -0.219 2.317 -0.973
H -2.054 -1.025 0.949
F 0.848 2.986 -2.950
N -1.242 -2.732 1.916
O -0.372 -3.144 2.658
C 0.693 2.070 -1.985

Structure: O=[N+]([O-])[C@H]1O[C@@H]1c1ccc(F)cc1

26
C11H11NO3
C -1.322 1.322 -0.838
H -0.030 -1.302 3.372
H -2.108 -1.227 -1.417
C -0.381 -2.001 2.629
H 1.612 -2.964 2.421
H -1.382 3.479 -0.738
O -0.278 -2.268 -1.202
O 2.371 4.158 -1.356
C 0.596 -2.988 2.062
C 0.849 0.359 -1.256
O 0.419 5.021 -0.989
C -0.515 0.198 -1.017
C 0.583 2.725 -1.109
H -2.383 1.200 -0.665
C -1.130 -1.152 -0.953
C 1.408 1.629 -1.303
H 2.460 1.779 -1.489
H 0.225 -3.969 1.804
H 1.461 -0.517 -1.414
H 0.832 -1.035 1.047
H -1.404 -2.322 2.754
C -0.778 2.597 -0.878
N 1.169 4.070 -1.155
H -1.585 -2.847 0.354
C -0.816 -2.115 0.117
C 0.126 -1.832 1.222

Structure: O=[N+]([O-])c1ccc([C@H]2O[C@H]2C2CC2)cc1

26
C11H11NO3
H -3.174 -1.046 1.945
C 0.512 -1.714 0.992
H 3.042 2.025 -3.026
C 1.991 1.889 -2.826
H 1.286 -0.468 -1.272
H 2.194 2.716 -0.782
C 1.130 3.113 -2.682
C -0.069 -2.418 2.036
H 0.115 3.036 -3.042
H 1.531 1.029 -3.288
O -3.185 -2.647 3.714
C -2.145 -1.211 1.668
H 1.540 -1.913 0.719
O -1.327 -3.706 4.053
C 1.481 2.289 -1.474
H -2.111 0.216 0.063
H 1.591 4.082 -2.786
H -0.141 1.976 -0.028
C 0.411 1.486 -0.825
N -2.015 -2.891 3.457
O -0.419 0.716 -1.695
C -1.546 -0.510 0.630
H 0.474 -3.163 2.595
C -1.391 -2.149 2.356
C -0.215 -0.753 0.291
C 0.441 0.015 -0.793

Structure: O=[N+]([O-])c1ccc([C@H]2O[C@@H]2C2CC2)cc1

22
C9H8FNO3
O -3.317 -0.649 -2.905
C 0.094 -0.968 -1.982
O -1.752 -1.902 -3.724
C 0.562 0.503 -0.124
H 0.395 -1.704 -2.710
C 1.544 1.041 0.851
H -2.694 0.747 -1.077
C 1.545 0.675 2.275
C -0.761 0.937 -0.127
H -1.073 1.683 0.588
C -1.219 -0.521 -1.958
C 0.520 -0.242 2.864
H 0.264 0.068 3.876
F 1.061 -1.516 2.929
O 1.056 1.944 1.843
H 2.500 1.332 0.427
H 2.491 0.711 2.805
H 2.014 -0.776 -1.060
N -2.169 -1.066 -2.937
C 0.984 -0.444 -1.058
H -0.379 -0.277 2.253
C -1.665 0.424 -1.050

Structure: O=[N+]([O-])c1ccc([C@H]2O[C@H]2CF)cc1

22
C9H8FNO3
C -0.574 -2.320 -0.325
H 1.038 -0.875 -2.939
O -0.806 -4.198 -2.258
O 1.393 1.936 1.049
C 0.274 -0.144 0.292
C -0.048 -2.126 -1.592
H 0.062 2.916 3.069
C 0.799 0.020 -0.989
C 0.639 -0.974 -1.943
F -1.773 3.177 2.267
C -0.405 -1.317 0.619
O 0.248 -2.984 -3.710
C -0.396 3.226 2.131
H -1.095 -3.235 -0.096
H 1.347 0.921 -1.225
C 0.415 0.924 1.310
C 0.016 2.307 1.025
H -0.802 -1.449 1.616
H -0.116 4.255 1.911
H 0.378 0.600 2.345
H -0.379 2.525 0.038
N -0.215 -3.183 -2.597

Structure: O=[N+]([O-])c1ccc([C@H]2O[C@@H]2CF)cc1

16
C4H7BO4
C 0.981 0.551 -0.096
O 0.346 1.115 -2.403
H 1.344 0.194 2.012
H 1.545 1.477 -0.058
O 1.772 -0.615 0.088
H 0.354 -2.384 -0.032
H -0.592 -0.416 -1.275
C 0.848 -0.232 1.147
B -0.323 -1.257 1.357
O -0.402 -2.357 0.564
O -1.241 -1.031 2.328
C -0.664 1.754 -1.622
H -1.901 -1.726 2.371
C -0.042 0.512 -1.167
H -0.364 2.691 -1.169
H -1.660 1.724 -2.043

Structure: OB(O)[C@H]1O[C@H]1[C@H]1CO1